Calculated conformers (gas phase, atoms numbered as in the SMILES, hydrogens last, machine-learned potential, ±0.004 eV):

FC(F)(F)[C@H]1CC[C@@H](c2ccccc2)C1:

conformer	shape	relative energy (eV)
1	F1-C2-C5-C6 63°; C7-C8-C9-C10 -67°	0.000
2	F1-C2-C5-C6 -179°; C7-C8-C9-C10 53°	0.012

FC(F)(F)[C@H]1CC[C@H](c2cccs2)C1:

conformer	shape	relative energy (eV)
1	F1-C2-C5-C6 -58°; C7-C8-C9-C10 3°	0.000
2	F1-C2-C5-C6 178°; C7-C8-C9-C10 -91°	0.007
3	F1-C2-C5-C6 61°; C7-C8-C9-C10 146°	0.023
4	F1-C2-C5-C6 62°; C7-C8-C9-C10 116°	0.029
5	F1-C2-C5-C6 180°; C7-C8-C9-C10 125°	0.047